# Bonds broken and formed (computed, isolated molecules, 298.15 K, bond dissociation enthalpies in kJ/mol, machine-learned potential, ±1.9 kJ/mol)

NC1CCNCC1 + Br (hydrogen bromide) -> NBr + C1CCNCC1 (piperidine)
Broken: N-C in NC1CCNCC1 361.0, Br-H in Br (hydrogen bromide) 364.7
Formed: N-Br in NBr 217.8, C-H in C1CCNCC1 (piperidine) 414.5
ΔH = 725.7 - 632.3 = 93.4 kJ/mol